# Bond dissociation enthalpies (computed, gas phase, 298.15 K, ±2 kJ/mol)

## CCNC(=O)C(N)S

bond: radicals formed | bond dissociation enthalpy (kJ/mol)
N-H: CC[N]C(=O)C(N)S + hydrogen atom, [H] | 460.1
C-H: [CH2]CNC(=O)C(N)S + hydrogen atom, [H] | 428.1
N-H: CCNC(=O)C([NH])S + hydrogen atom, [H] | 426.9
C-N: CC[NH] + NC(S)[C]=O | 417.3
C-N: ethyl radical, [CH2]C + [NH]C(=O)C(N)S | 413.4
C-H: C[CH]NC(=O)C(N)S + hydrogen atom, [H] | 387.3
S-H: CCNC(=O)C(N)[S] + hydrogen atom, [H] | 372.8
C-C: methyl radical, [CH3] + [CH2]NC(=O)C(N)S | 348.9
C-H: CCNC(=O)[C](N)S + hydrogen atom, [H] | 334.8
C-C: CCN[C]=O + N[CH]S | 331.6
C-N: CCNC(=O)[CH]S + amino radical, [NH2] | 320.1
C-S: CCNC(=O)[CH]N + sulfanyl radical, [SH] | 264.6

## CC(=O)CC(=O)C=CF

C-F: [CH]=CC(=O)CC(C)=O + fluorine atom, [F] | 518.2
C-H: CC(=O)CC(=O)[C]=CF + hydrogen atom, [H] | 481.4
C-H: CC(=O)CC(=O)C=[C]F + hydrogen atom, [H] | 472.9
C-C: CC(=O)C[C]=O + [CH]=CF | 420.3
C-H: [CH2]C(=O)CC(=O)C=CF + hydrogen atom, [H] | 402.1
C-H: CC(=O)[CH]C(=O)C=CF + hydrogen atom, [H] | 390.8
C-C: methyl radical, [CH3] + O=[C]CC(=O)C=CF | 361.8
C-C: [CH2]C(C)=O + O=[C]C=CF | 324.0
C-C: acetyl radical, C[C]=O + [CH2]C(=O)C=CF | 322.7